# Computed electron affinities of radicals (gas phase, 298.15 K, machine-learned potential, ±2 kJ/mol)

| radical | anion | electron affinity (kJ/mol) |
| --- | --- | --- |
| O=C(S)[CH]C1CC1 | O=C(S)[CH-]C1CC1 | 188.0 |
| [CH2]C(=O)CCC[N+](=O)[O-] | [CH2-]C(=O)CCC[N+](=O)[O-] | 218.7 |
| CC(=O)[CH]CC[N+](=O)[O-] | CC(=O)[CH-]CC[N+](=O)[O-] | 223.0 |
| C#C[C](CC(C)=O)C(=O)NCS | C#C[C-](CC(C)=O)C(=O)NCS | 233.8 |
| C#CC(CC(C)=O)C(=O)NC[S] | C#CC(CC(C)=O)C(=O)NC[S-] | 257.6 |
| C#CC([CH]C(C)=O)C(=O)NCS | C#CC([CH-]C(C)=O)C(=O)NCS | 263.2 |
| C#CC(CC([CH2])=O)C(=O)NCS | C#CC(CC([CH2-])=O)C(=O)NCS | 269.1 |
| O=C([S])CC1CC1 | O=C([S-])CC1CC1 | 279.4 |
| [C]#CC1=CC2CCC1C2 | [C-]#CC1=CC2CCC1C2 | 285.2 |
| C#CC(CC(C)=O)C(=O)[N]CS | C#CC(CC(C)=O)C(=O)[N-]CS | 327.6 |
| [C]#CC(CC(C)=O)C(=O)NCS | [C-]#CC(CC(C)=O)C(=O)NCS | 364.6 |